Computed enthalpies of isomers (isolated molecules, 298.15 K, machine-learned potential, ±1.3 kJ/mol):

**C7H9NO4**

isomer: ΔH relative to the lowest isomer listed (kJ/mol)
- CC(=O)C[C@@](O)(C#N)CC(=O)O: 29
- O=C(/C=C/[C@@H](O)[N+](=O)[O-])C1CC1: 453
- CC(=O)O[C@@H](C#N)CCC(=O)O: 0

**C5H13P**

- C[P@@H]C(C)(C)C: 15
- CCCP(C)C: 0
- CC(C)(C)CP: 24

**C12H18F2N2O3S**

- C=C[C@@H]1CO[C@H](C(=O)NC2CCC2)S[C@]1(NO)C(F)F: 13
- C=C[C@@H]1CO[C@H](C(=O)NC2CCC2)S[C@@]1(NO)C(F)F: 5
- C=C[C@@H]1CO[C@@H](C(=O)NC2CCC2)S[C@]1(NO)C(F)F: 6
- C=C[C@@H]1CO[C@@H](C(=O)NC2CCC2)S[C@@]1(NO)C(F)F: 0

**C13H27BN2O4S2**

- CO[C@@H]1CCSC[C@@H](SC[C@H]2[C@@H](B(O)O)NCN[C@H]2OC)C1: 6
- CO[C@@H]1CCSC[C@@H](SC[C@@H]2[C@@H](OC)NCN[C@@H]2B(O)O)C1: 11
- CO[C@@H]1CCSC[C@@H](SC[C@@H]2[C@@H](OC)NCN[C@H]2B(O)O)C1: 0
- CO[C@@H]1CCSC[C@H](SC[C@@H]2[C@@H](OC)NCN[C@@H]2B(O)O)C1: 9